Computed positions (nm), relaxed molecules. Atoms in the order of the SMILES, hydrogens last

Positions:
N1 -0.2132 -0.2508 -0.2839
C2 -0.1569 -0.2274 -0.1858
C3 -0.0862 -0.1942 -0.0622
C4 -0.0802 -0.0435 -0.0409
C5 -0.0076 -0.0082 0.0872
O6 0.0308 -0.0943 0.1635
C7 0.0169 0.1376 0.1122
Si8 0.1860 0.1895 0.0464
H9 0.0142 -0.2360 -0.0664
H10 -0.1366 -0.2420 0.0216
H11 -0.1807 -0.0008 -0.0362
H12 -0.0303 0.0061 -0.1245
H13 -0.0590 0.1992 0.0638
H14 0.0158 0.1559 0.2196
H15 0.2025 0.3346 0.0660
H16 0.1933 0.1584 -0.0977
H17 0.2916 0.1160 0.1178

SMILES: N#CCCC(=O)C[SiH3]

Positions:
O1 -0.4073 -0.1893 0.2890
C2 -0.3020 -0.1443 0.2152
C3 -0.2006 -0.2281 0.1703
C4 -0.0957 -0.1757 0.0958
C5 -0.0902 -0.0399 0.0645
C6 0.0213 0.0150 -0.0152
C7 -0.0010 0.1146 -0.1106
C8 0.1036 0.1664 -0.1858
C9 0.2326 0.1185 -0.1664
C10 0.3459 0.1696 -0.2500
F11 0.4587 0.1819 -0.1790
F12 0.3736 0.0868 -0.3519
F13 0.3194 0.2892 -0.3035
C14 0.2569 0.0191 -0.0721
C15 0.1518 -0.0317 0.0028
C16 -0.1935 0.0425 0.1105
C17 -0.2984 -0.0085 0.1854
H18 -0.3979 -0.2839 0.3026
H19 -0.2039 -0.3340 0.1927
H20 -0.0185 -0.2421 0.0595
H21 -0.1015 0.1507 -0.1276
H22 0.0851 0.2430 -0.2595
H23 0.3575 -0.0170 -0.0563
H24 0.1716 -0.1069 0.0781
H25 -0.1904 0.1486 0.0895
H26 -0.3774 0.0554 0.2219

SMILES: Oc1ccc(-c2ccc(C(F)(F)F)cc2)cc1

Positions:
C1 -0.1457 0.0857 -0.4540
O2 -0.0837 -0.0290 -0.3987
C3 -0.0523 -0.0249 -0.2671
C4 0.0056 -0.1408 -0.2149
C5 0.0412 -0.1465 -0.0816
C6 0.0200 -0.0370 0.0032
C7 0.0568 -0.0405 0.1459
C8 0.1360 -0.1416 0.2018
C9 0.1627 -0.1352 0.3372
N10 0.1171 -0.0363 0.4148
C11 0.0446 0.0559 0.3516
C12 -0.0039 0.1675 0.4396
O13 -0.0687 0.2612 0.4006
N14 0.0119 0.0593 0.2229
C15 -0.0383 0.0778 -0.0500
C16 -0.0742 0.0848 -0.1841
H17 -0.2401 0.1072 -0.4039
H18 -0.0803 0.1727 -0.4474
H19 -0.1643 0.0622 -0.5581
H20 0.0206 -0.2253 -0.2805
H21 0.0841 -0.2380 -0.0435
H22 0.1763 -0.2221 0.1424
H23 0.2228 -0.2109 0.3857
H24 0.0262 0.1559 0.5449
H25 -0.0557 0.1621 0.0152
H26 -0.1188 0.1754 -0.2221

SMILES: COc1ccc(-c2ccnc(C=O)n2)cc1

Positions:
C1 -0.1741 -0.0250 0.3777
O2 -0.0402 0.0025 0.3416
C3 -0.0277 0.0390 0.2069
N4 -0.0596 -0.0722 0.1210
C5 0.0094 -0.0981 0.0178
C6 0.1274 -0.0256 -0.0408
C7 0.0927 0.0799 -0.1480
C8 0.0205 0.0158 -0.2663
C9 0.2243 0.1405 -0.1962
C10 0.0051 0.1901 -0.0891
O11 -0.0212 -0.2058 -0.0578
C12 -0.1329 -0.2825 -0.0139
H13 -0.1738 -0.0498 0.4834
H14 -0.2142 -0.1084 0.3202
H15 -0.2372 0.0630 0.3613
H16 0.0748 0.0750 0.1962
H17 -0.0966 0.1212 0.1842
H18 0.1926 -0.1007 -0.0855
H19 0.1831 0.0233 0.0392
H20 0.0035 0.0905 -0.3441
H21 0.0796 -0.0652 -0.3091
H22 -0.0759 -0.0252 -0.2368
H23 0.2782 0.1876 -0.1139
H24 0.2057 0.2163 -0.2724
H25 0.2887 0.0640 -0.2398
H26 -0.0152 0.2661 -0.1647
H27 -0.0905 0.1506 -0.0548
H28 0.0543 0.2389 -0.0048
H29 -0.1421 -0.3636 -0.0853
H30 -0.2231 -0.2217 -0.0127
H31 -0.1158 -0.3211 0.0864

SMILES: COC/N=C(\CC(C)(C)C)OC

Positions:
C1 -0.0837 -0.0948 -0.2157
O2 0.0303 -0.0915 -0.1313
C3 0.0106 -0.0309 -0.0050
C4 0.1503 -0.0448 0.0583
C5 0.1526 -0.0282 0.2032
N6 0.1563 -0.0182 0.3183
O7 -0.0884 -0.0978 0.0683
C8 -0.0644 -0.2355 0.0930
C9 -0.0389 0.1138 -0.0180
C10 -0.0574 0.1831 0.1166
C11 0.0501 0.1970 -0.1095
H12 -0.1019 0.0020 -0.2626
H13 -0.0619 -0.1681 -0.2929
H14 -0.1726 -0.1253 -0.1604
H15 0.2178 0.0271 0.0123
H16 0.1882 -0.1440 0.0344
H17 0.0130 -0.2496 0.1686
H18 -0.0362 -0.2877 0.0016
H19 -0.1577 -0.2760 0.1308
H20 -0.1377 0.1049 -0.0637
H21 -0.1183 0.1235 0.1840
H22 0.0381 0.2026 0.1652
H23 -0.1064 0.2792 0.1012
H24 0.1453 0.2202 -0.0616
H25 0.0710 0.1466 -0.2037
H26 0.0015 0.2920 -0.1313

SMILES: COC(CC#N)(OC)C(C)C

Positions:
C1 0.0618 -0.0758 0.3094
C2 0.1289 -0.0717 0.1944
C3 0.0905 -0.1482 0.0708
C4 0.1894 -0.2616 0.0530
O5 0.2588 -0.2775 -0.0443
C6 0.0832 -0.0602 -0.0532
C7 -0.0264 0.0458 -0.0434
C8 -0.1618 -0.0197 -0.0364
C9 -0.2473 -0.0073 0.0651
C10 -0.0248 0.1460 -0.1571
C11 0.0435 0.1275 -0.2703
C12 -0.1074 0.2691 -0.1343
H13 0.0948 -0.0199 0.3957
H14 -0.0285 -0.1346 0.3195
H15 0.2187 -0.0112 0.1866
H16 -0.0065 -0.1957 0.0899
H17 0.1952 -0.3314 0.1385
H18 0.1799 -0.0119 -0.0684
H19 0.0666 -0.1237 -0.1404
H20 -0.0124 0.1020 0.0497
H21 -0.1884 -0.0807 -0.1222
H22 -0.2229 0.0533 0.1514
H23 -0.3433 -0.0568 0.0641
H24 0.0402 0.2017 -0.3490
H25 0.1042 0.0399 -0.2878
H26 -0.1063 0.3343 -0.2214
H27 -0.2108 0.2430 -0.1113
H28 -0.0690 0.3253 -0.0488

SMILES: C=C[C@H](C=O)C[C@H](C=C)C(=C)C

Positions:
C1 -0.2326 -0.1084 0.0300
C2 -0.2598 -0.0327 0.1570
O3 -0.3385 -0.0708 0.2407
C4 -0.1850 0.0980 0.1777
S5 -0.0078 0.0709 0.1982
C6 0.0468 0.1008 0.0325
O7 -0.0271 0.1321 -0.0578
C8 0.1965 0.0866 0.0157
C9 0.2317 0.0433 -0.1254
C10 0.1763 -0.0929 -0.1563
O11 0.1113 -0.1603 -0.0806
O12 0.2081 -0.1327 -0.2807
H13 -0.1270 -0.1339 0.0223
H14 -0.2930 -0.1985 0.0284
H15 -0.2563 -0.0452 -0.0556
H16 -0.2219 0.1460 0.2678
H17 -0.1964 0.1633 0.0911
H18 0.2349 0.0164 0.0895
H19 0.2405 0.1844 0.0366
H20 0.3397 0.0404 -0.1399
H21 0.1914 0.1130 -0.1988
H22 0.1684 -0.2199 -0.2926

SMILES: CC(=O)CSC(=O)CCC(=O)O

Positions:
C1 -0.4040 0.1122 0.1250
O2 -0.2827 0.0377 0.1107
C3 -0.1860 0.1020 0.0434
O4 -0.1985 0.2135 -0.0011
C5 -0.0649 0.0177 0.0321
C6 0.0416 0.0649 -0.0324
C7 0.1684 -0.0121 -0.0515
C8 0.1986 -0.0165 -0.2011
O9 0.2125 -0.1178 -0.2645
O10 0.1587 -0.1376 0.0073
C11 0.2838 -0.2029 0.0210
H12 -0.3854 0.2042 0.1798
H13 -0.4449 0.1366 0.0274
H14 -0.4714 0.0477 0.1800
H15 -0.0659 -0.0806 0.0766
H16 0.0370 0.1643 -0.0755
H17 0.2507 0.0464 -0.0067
H18 0.2071 0.0830 -0.2486
H19 0.3527 -0.1417 0.0798
H20 0.2645 -0.2957 0.0739
H21 0.3279 -0.2251 -0.0760

SMILES: COC(=O)/C=C/[C@H](C=O)OC